**Enthalpies of isomers (calculated, gas phase, 298.15 K)**

**C7H12OS (±0.8 kJ/mol)**

| isomer | relative enthalpy (kJ/mol) |
| --- | --- |
| C=CCS/C=C\COC | 0.0 |
| C=CCS/C=C/COC | 0.4 |

**C8H16N2O4S (±1 kJ/mol)**

| isomer | relative enthalpy (kJ/mol) |
| --- | --- |
| COC(=O)[C@@H]1CCCC[C@@H](S(N)(=O)=O)N1 | 0.0 |
| COC(=O)[C@@H]1CCCC[C@H](S(N)(=O)=O)N1 | 1.3 |

**C6H14O2Si (±1.7 kJ/mol)**

| isomer | relative enthalpy (kJ/mol) |
| --- | --- |
| C[Si](C)(C)CC(=O)CO | 0.0 |
| CC(=O)[C@@H](O)[Si](C)(C)C | 10.8 |
| C[Si](C)(C)C/C(O)=C/O | 53.4 |
| C[Si](C)(C)/C=C(\O)CO | 56.4 |
| CC[C@@H](O)CC(=O)C[SiH3] | 116.0 |
| C=C(C)[C@@H](O)[C@H](O)C[SiH3] | 183.9 |
| C=CC[C@@H](O)[C@H](O)C[SiH3] | 191.8 |
| C=CCC[C@@H](O)[C@H](O)[SiH3] | 222.0 |
| C=C(C)C[C@@](O)([SiH3])OC | 232.4 |
| CO[C@@](O)([SiH3])CC1CC1 | 273.5 |
| C=CCC([SiH3])(OC)OC | 296.7 |
| C[Si](C)(C)/C=C/COO | 331.2 |